## Vibrations, calculated (isolated molecules, harmonic)

### CSC[C@@H](C(=O)O)c1ccncc1, C9H11NO2S

Vibrational wavenumbers, cm⁻¹: 33, 34, 58, 79, 86, 123, 171, 185, 248, 268, 312, 329, 384, 467, 517, 567, 628, 647, 678, 724, 743, 759, 784, 807, 844, 890, 893, 947, 976, 983, 1007, 1009, 1019, 1077, 1094, 1108, 1157, 1203, 1232, 1240, 1248, 1274, 1305, 1335, 1361, 1378, 1421, 1448, 1455, 1479, 1490, 1530, 1611, 1644, 1815, 3042, 3059, 3095, 3126, 3129, 3146, 3171, 3177, 3191, 3200, 3760
Zero-point energy: 497.6 kJ/mol
Entropy at 298.15 K (vibrations below 60 cm^-1 counted as 60): 482.1 J/(mol K)
Rotational constants (GHz): 1.162, 0.425, 0.376

### CSC[C@@H](C=O)C(=O)O, C5H8O3S

Vibrational wavenumbers, cm⁻¹: 44, 57, 103, 128, 194, 212, 233, 302, 329, 424, 471, 556, 662, 679, 743, 765, 796, 845, 854, 972, 977, 1010, 1054, 1079, 1211, 1221, 1267, 1313, 1341, 1369, 1422, 1456, 1466, 1473, 1493, 1756, 1831, 2996, 3001, 3054, 3071, 3135, 3147, 3155, 3472
Zero-point energy: 341.8 kJ/mol
Entropy at 298.15 K (vibrations below 60 cm^-1 counted as 60): 414.3 J/(mol K)
Rotational constants (GHz): 1.734, 1.190, 0.931